## Calculated electron affinities of radicals (isolated molecules, 298.15 K, ±2 kJ/mol)

| radical | anion | electron affinity (kJ/mol) |
| --- | --- | --- |
| Cc1cccc2ccc(C([O])=O)cc12 | Cc1cccc2ccc(C(=O)[O-])cc12 | 355 |